# Enthalpies of isomers (computed, isolated molecules, 298.15 K)

## C13H23N (±0.2 kcal/mol)

isomer: ΔH relative to the lowest isomer listed (kcal/mol)
C1CCC[C@@]23CN[C@@H]2CCC[C@@H]3CC1: 0.0
C1CCC[C@@]23CN[C@H]2CCC[C@H]3CC1: 8.3
C1CCC[C@@]23CN[C@@H]2CCC[C@H]3CC1: 0.4
C1CCC[C@@]23CN[C@H]2CCC[C@@H]3CC1: 12.9

## C4H7NO4S (±0.5 kcal/mol)

C[S@@](=O)C/C(O)=C/[N+](=O)[O-]: 113.9
CS[C@@H](C[N+](=O)[O-])C(=O)O: 79.8
CS(=O)(=O)/C=N\C(=O)CO: 58.9
CS(=O)(=O)C/C=C/[N+](=O)[O-]: 112.9
CSCC(=O)[C@@H](O)[N+](=O)[O-]: 97.0
O=C(C[N+](=O)[O-])SCCO: 97.9
O=C(CS)C[C@@H](O)[N+](=O)[O-]: 92.0
CS[C@@H](NC(=O)O)C(=O)O: 0.0

## C10H11N5OS (±0.7 kcal/mol)

C=C[C@@H](O)c1snnc1CNc1ccncn1: 44.5
CSc1ccccc1Nc1cnnc(NO)n1: 62.7
CC(=O)Nc1cc(N(C)c2ccns2)ncn1: 0.0
CCc1cnc(C(C)=O)c(Sc2nn[nH]n2)c1: 46.5
CNc1ccc(NC(=O)Nc2csnn2)cc1: 17.4
Cc1nnsc1OCC/N=C/c1cnccn1: 63.9
O[C@@H](Cc1ncsn1)c1nccc2c1NCN2: 15.9